# Bond lengths and angles, calculated (isolated molecules, atoms numbered as in the SMILES, hydrogens last)

## OCCn1ncc2ccccc21

bond: length (Å)
O1-C2: 1.408
C2-C3: 1.519
C3-N4: 1.450
N4:N5: 1.355
N5:C6: 1.321
C6:C7: 1.419
C7:C8: 1.405
C8:C9: 1.377
C9:C10: 1.414
C10:C11: 1.379
C11:C12: 1.403
C12:N4: 1.360
C12:C7: 1.408

angle: value (degrees)
O1-C2-C3: 112.8
C2-C3-N4: 111.8
C3-N4-N5: 120.5
C3-N4-C12: 128.1
N5-N4-C12: 111.3
N4-N5-C6: 106.8
N5-C6-C7: 111.0
C6-C7-C8: 135.9
C6-C7-C12: 104.2
C8-C7-C12: 119.9
C7-C8-C9: 118.2
C8-C9-C10: 121.1
C9-C10-C11: 121.9
C10-C11-C12: 116.8

## OCCn1nnnc1C#C[C@@H]1CCCCCO1

bond: length (Å)
O1-C2: 1.407
C2-C3: 1.518
C3-N4: 1.458
N4:N5: 1.341
N5:N6: 1.294
N6:N7: 1.348
N7:C8: 1.324
C8-C9: 1.414
C9#C10: 1.206
C10-C11: 1.466
C11-C12: 1.536
C12-C13: 1.528
C13-C14: 1.528
C14-C15: 1.524
C15-C16: 1.518
C16-O17: 1.424
C8:N4: 1.346
O17-C11: 1.416

angle: value (degrees)
O1-C2-C3: 112.8
C2-C3-N4: 111.2
C3-N4-N5: 122.3
C3-N4-C8: 130.0
N5-N4-C8: 107.7
N4-N5-N6: 106.9
N5-N6-N7: 111.0
N6-N7-C8: 105.6
N7-C8-C9: 127.7
N7-C8-N4: 108.7
C9-C8-N4: 123.6
C8-C9-C10: 176.9
C9-C10-C11: 178.4
C10-C11-C12: 110.5